A relaxed molecule, computed positions (nm). Atoms in no particular order

Positions:
H1 0.0710 0.1178 -0.1379
O2 0.1098 0.1643 0.1218
H3 0.3220 0.1574 0.1330
H4 0.1668 -0.0388 0.1099
H5 -0.2143 -0.1090 -0.1901
F6 -0.2835 -0.1319 0.0722
C7 -0.1544 -0.0176 -0.1764
C8 0.1498 0.0485 0.0481
H9 -0.1144 0.0601 0.0187
O10 -0.1547 0.0723 -0.2565
C11 -0.0705 -0.0127 -0.0499
C12 0.2401 0.1624 0.0625
C13 -0.1582 -0.1612 0.1099
F14 -0.1540 -0.2876 0.1472
F15 -0.1315 -0.0849 0.2160
C16 0.0731 0.0262 -0.0790
O17 -0.0700 -0.1434 0.0106
H18 0.2528 0.2300 -0.0211
H19 0.1202 -0.0521 -0.1386

Bonds of each atom but hydrogen, with their lengths:
O2: C8 0.1430, C12 0.1432
F6: C13 0.1341
C7: H5 0.1101, O10 0.1204, C11 0.1519
C8: O2 0.1430, H4 0.1083, C12 0.1461, C16 0.1501
O10: C7 0.1204
C11: C7 0.1519, H9 0.1092, C16 0.1516, O17 0.1440
C12: O2 0.1432, H3 0.1082, C8 0.1461, H18 0.1083
C13: F6 0.1341, F14 0.1319, F15 0.1334, O17 0.1340
F14: C13 0.1319
F15: C13 0.1334
C16: H1 0.1089, C8 0.1501, C11 0.1516, H19 0.1091
O17: C11 0.1440, C13 0.1340

Double bond: C7=O10

SMILES: O=C[C@H](C[C@H]1CO1)OC(F)(F)F

Atoms in the order of the SMILES: O10, C7, C11, C16, C8, C12, O2, O17, C13, F14, F6, F15